## Bonds broken and formed (computed, isolated molecules, 298.15 K, bond dissociation enthalpies in kJ/mol, ±2 kJ/mol)

Oc1ncc(F)cn1 + C -> CO + Fc1cncnc1; broken O-C in Oc1ncc(F)cn1 492.6, C-H in C 438.0; formed O-C in CO 384.1, C-H in Fc1cncnc1 461.5; ΔH 930.6 - 845.6 = 85.0 kJ/mol